Geometry (computed, gas phase, Å, at the energy minimum)

CS(=O)(=O)[C@H]1CN(C#N)CCO1, C6H10N2O3S:

Rotational constants (GHz): 1.590, 0.561, 0.500

22
CS(=O)(=O)[C@H]1CN(C#N)CCO1 C6H10N2O3S
C 0.474 0.002 -0.024
C -0.008 1.379 -0.464
O 2.922 0.337 -0.773
C 2.160 -2.155 -0.569
C -0.940 2.208 1.553
N -0.742 2.632 2.617
S 1.816 -0.512 -1.103
H -0.295 1.341 -1.514
N -1.195 1.751 0.314
C -2.238 0.715 0.251
H 2.464 -2.133 0.473
H -3.069 1.015 0.886
C -1.673 -0.623 0.681
H -1.378 -0.586 1.735
H 2.978 -2.499 -1.198
H -2.396 -1.422 0.539
H -2.577 0.665 -0.783
H 1.272 -2.761 -0.719
H 0.883 0.045 0.993
O 1.318 -0.562 -2.444
H 0.768 2.127 -0.326
O -0.545 -0.964 -0.123

CS(=O)(=O)[C@H]1CN(C=O)CCO1, C6H11NO4S:

Rotational constants (GHz): 1.793, 0.492, 0.436

23
CS(=O)(=O)[C@H]1CN(C=O)CCO1 C6H11NO4S
C -2.680 1.416 -0.404
O 1.157 0.225 -0.409
H 0.161 2.703 0.102
O 1.480 -1.017 2.329
O -0.179 -2.693 1.546
N -1.377 1.304 -0.036
H 2.826 -1.757 -0.009
S 0.856 -1.741 1.264
H 2.574 -3.245 0.955
H 1.515 1.735 -1.699
C 2.111 -2.513 0.298
H -0.365 -1.154 -0.664
H 0.171 0.667 -2.172
C -0.346 2.108 -0.661
H -0.427 0.727 1.739
H -1.740 -0.341 1.193
C 0.123 -0.564 0.120
O -3.106 2.205 -1.221
H 1.651 -3.004 -0.555
H -0.825 2.768 -1.380
H -3.325 0.706 0.135
C -0.906 0.279 0.866
C 0.650 1.187 -1.336

CS(=O)(=O)[C@H]1CN(CN)CCO1, C6H14N2O3S:

Rotational constants (GHz): 1.748, 0.469, 0.410

26
CS(=O)(=O)[C@H]1CN(CN)CCO1 C6H14N2O3S
O 0.334 -0.537 -1.446
O 1.284 -2.910 1.306
H 1.304 0.534 0.836
H -0.512 0.795 -2.700
H 0.199 -0.370 1.899
H -1.436 2.249 -0.881
H 0.156 2.685 1.573
C -0.686 0.428 -1.692
S 1.592 -2.186 0.107
C 0.231 -1.036 -0.138
N -1.889 2.935 1.681
C 0.314 0.062 0.906
H -1.666 -0.057 -1.644
C -0.622 1.552 -0.683
H 1.597 -2.700 -2.184
N -0.766 1.011 0.660
H 2.237 -4.010 -1.143
H 0.334 2.089 -0.797
C -0.744 2.064 1.679
H -2.744 2.397 1.670
O 2.830 -1.474 -0.005
C 1.449 -3.272 -1.274
H 0.474 -3.749 -1.252
H -0.686 1.559 2.643
H -0.690 -1.616 -0.006
H -1.895 3.555 0.885

CS(=O)(=O)[C@H]1CN(Cl)CCO1, C5H10ClNO3S:

Rotational constants (GHz): 1.651, 0.506, 0.428

21
CS(=O)(=O)[C@H]1CN(Cl)CCO1 C5H10ClNO3S
H -0.198 1.357 0.579
H 1.663 1.437 -1.035
H 0.354 -1.622 1.019
H 2.158 -1.550 -0.593
H 3.370 -0.249 -0.483
C -2.793 0.816 -0.787
S -2.013 -0.146 0.465
H -2.609 1.870 -0.595
H -2.407 0.509 -1.754
N 1.941 -0.198 1.033
H 1.668 0.175 -2.291
O -2.164 -1.530 0.135
Cl 2.916 -1.182 2.090
C 1.463 0.382 -1.244
C 2.318 -0.493 -0.350
H -3.854 0.594 -0.702
O 0.079 0.107 -1.049
H 0.263 -0.354 2.273
C 0.538 -0.565 1.242
O -2.416 0.340 1.753
C -0.277 0.302 0.295

CS(=O)(=O)[C@H]1CN(O)CCO1, C5H11NO4S:

Rotational constants (GHz): 1.879, 0.651, 0.550

22
CS(=O)(=O)[C@H]1CN(O)CCO1 C5H11NO4S
H -1.185 2.969 1.145
H -0.214 2.107 2.387
O 0.729 -2.343 -2.197
H -0.802 -3.176 -0.308
H -1.145 -1.866 1.817
C -0.189 2.769 1.529
H 0.320 3.700 1.767
C -0.145 0.526 -0.121
O 0.719 2.833 -0.918
N -0.105 -1.526 -1.361
H -2.040 -1.184 0.439
C 0.656 -0.305 -1.111
H 0.720 -2.501 0.321
H 1.641 -0.529 -0.689
O 2.046 1.651 0.819
C -1.045 -1.384 0.849
H 0.775 0.239 -2.045
S 0.780 2.020 0.262
C -0.258 -2.255 -0.108
H 0.200 -2.446 -2.991
O -0.371 -0.152 1.087
H -1.088 0.855 -0.573

CS(=O)(=O)[C@H]1CN(S(C)(=O)=O)CCO1, C6H13NO5S2:

Rotational constants (GHz): 1.168, 0.320, 0.285

27
CS(=O)(=O)[C@H]1CN(S(C)(=O)=O)CCO1 C6H13NO5S2
H 1.000 -1.227 -3.323
H 2.737 -0.379 1.261
H -0.410 -2.012 -4.078
H -0.832 -0.131 1.769
H 0.546 2.680 2.854
C -0.077 -1.368 -3.269
H 1.928 -2.066 -0.456
O -0.535 3.058 0.304
N 0.036 -1.205 -0.556
O -2.519 1.949 1.307
H -1.741 -0.106 -0.493
S -1.103 2.163 1.266
O -1.901 -2.246 -1.666
S -0.480 -2.194 -1.760
C -0.366 0.537 1.036
O 0.321 -3.371 -1.684
H -0.604 -0.418 -3.308
H -0.973 3.607 3.056
C -0.674 0.060 -0.375
C 1.475 -1.085 -0.338
H 1.313 -1.312 1.788
H -0.330 0.822 -1.084
C -0.537 2.628 2.868
H -0.898 1.906 3.595
O 1.013 0.666 1.266
C 1.685 -0.575 1.071
H 1.926 -0.382 -1.049